## Bond dissociation enthalpies, computed (gas phase, 298.15 K, from a machine-learned potential, ±0.5 kcal/mol)

### COCc1ccc(Cl)s1

bond: radicals formed | bond dissociation enthalpy (kcal/mol)
- C-O: methoxy radical, C[O] + [CH2]c1ccc(Cl)s1 | 69.8
- C-H: CO[CH]c1ccc(Cl)s1 + hydrogen atom, [H] | 82.6
- C-O: methyl radical, [CH3] + [O]Cc1ccc(Cl)s1 | 85.1
- C-H: [CH2]OCc1ccc(Cl)s1 + hydrogen atom, [H] | 96.9
- C-Cl: COCc1cc[c]s1 + chlorine atom, [Cl] | 97.7
- C-C: [CH2]OC + Clc1cc[c]s1 | 104.3
- C-H: COCc1[c]cc(Cl)s1 + hydrogen atom, [H] | 115.3
- C-H: COCc1c[c]c(Cl)s1 + hydrogen atom, [H] | 117.0

### COCc1ccc(OC(C)=O)s1

- C-O: COCc1ccc([O])s1 + acetyl radical, C[C]=O | 59.5
- C-O: methoxy radical, C[O] + [CH2]c1ccc(OC(C)=O)s1 | 69.9
- C-H: CO[CH]c1ccc(OC(C)=O)s1 + hydrogen atom, [H] | 83.2
- C-O: methyl radical, [CH3] + CC(=O)Oc1ccc(C[O])s1 | 85.0
- C-C: COCc1ccc(O[C]=O)s1 + methyl radical, [CH3] | 93.5
- C-H: [CH2]OCc1ccc(OC(C)=O)s1 + hydrogen atom, [H] | 96.8
- C-H: [CH2]C(=O)Oc1ccc(COC)s1 + hydrogen atom, [H] | 98.1
- C-O: COCc1cc[c]s1 + CC([O])=O | 99.7
- C-C: [CH2]OC + CC(=O)Oc1cc[c]s1 | 104.2
- C-H: COCc1[c]cc(OC(C)=O)s1 + hydrogen atom, [H] | 115.1
- C-H: COCc1c[c]c(OC(C)=O)s1 + hydrogen atom, [H] | 116.2